## Calculated electron affinities of radicals (gas phase, 298.15 K, machine-learned potential, ±0.03 eV)

radical: anion; electron affinity (eV)
[C]#CCC=CSC(C=C)P(C)C: [C-]#CCC=CSC(C=C)P(C)C; 3.213
[C]#CCC=CSC(C=C)c1ccc(C)cc1: [C-]#CCC=CSC(C=C)c1ccc(C)cc1; 3.318